**Computed isomers (gas phase, 298.15 K)**

C12H11NO3 (±1.1 kJ/mol):

isomer,relative enthalpy (kJ/mol)
N#CC[C@H]1C(=O)OC[C@H]1Oc1ccccc1,0
N#CC[C@H]1C(=O)OC[C@@H]1Oc1ccccc1,5

C7H13F3NOPS (±1 kJ/mol):

isomer,relative enthalpy (kJ/mol)
C[P@](CN)[C@H]1SCOC[C@@H]1C(F)(F)F,0
C[P@](CN)[C@@H]1SCOC[C@@H]1C(F)(F)F,0
C[P@](CN)[C@H]1SCOC[C@H]1C(F)(F)F,3
C[P@](CN)[C@@H]1SCOC[C@H]1C(F)(F)F,4

C15H28N4O (±1.3 kJ/mol):

isomer,relative enthalpy (kJ/mol)
C1C[C@H]2NCN(CO[C@]34CCCN[C@H]3CNCC4)[C@H]2C1,0
C1C[C@H]2NCN(CO[C@]34CCCN[C@@H]3CNCC4)[C@H]2C1,2
C1C[C@H]2NCN(CO[C@]34CCCN[C@@H]3CNCC4)[C@@H]2C1,40
C1C[C@H]2NCN(CO[C@]34CCCN[C@H]3CNCC4)[C@@H]2C1,57

C6H10FNO (±0.8 kJ/mol):

isomer,relative enthalpy (kJ/mol)
NC(=O)[C@H]1CC[C@H](F)C1,0
NC(=O)[C@H]1CC[C@@H](F)C1,1

C10H16O4 (±3 kJ/mol):

isomer,relative enthalpy (kJ/mol)
CC(C)(C)CC(=O)C(=O)CCC(=O)O,0
CC(C)(C)/C=C/C(=O)OCCC(=O)O,7
CC(=O)O/C=C/C(=O)OCC(C)(C)C,37
CC(=O)OCC(=O)C(=O)CC(C)(C)C,47
CC(C)(C)[C@H](O)/C=C/C(=O)CC(=O)O,54
O=C(O)CCC(=O)C[C@H](O)C1CCC1,74
CC(=O)O[C@H](O)CC(=O)CC1CCC1,87
CC(=O)OCC(=O)C[C@H](O)C1CCC1,117
COC(=O)C(=O)/C=C/[C@H](O)C(C)(C)C,125
COC(=O)[C@H](O)CC(=O)CC1CCC1,128
COC(=O)CC(=O)C[C@H](O)C1CCC1,131
COC(CCCO)(OC)c1ccco1,219

C11H18O2 (±1 kJ/mol):

isomer,relative enthalpy (kJ/mol)
CC(C)COC(=O)/C=C/C1CCC1,0
CC(C)COC(=O)/C=C\C1CCC1,8